Computed reaction energies (isolated molecules, 298.15 K, machine-learned potential, ±3 kJ/mol)

reaction	reaction enthalpy (kJ/mol)	Gibbs energy of reaction (kJ/mol)
COC(=O)CNS(=O)(=O)CC(=O)OC + methane (C) ⇌ CCS(=O)(=O)NCC(=O)OC + methyl formate (COC=O)	27.2	15.2